Computed tautomeric equilibria (isolated molecules, 298.15 K, from a machine-learned potential, ±2 kJ/mol):

tautomer A              tautomer B              ΔH (A to B) (kJ/mol)  ΔG (A to B) (kJ/mol)
COC(=O)COC(=O)NC=C(N)O  COC(=O)COC(=O)NCC(N)=O  -88.8                 -90.9
COC(O)=COC(O)=NCC(N)=O  COC(=O)COC(=O)NCC(N)=O  -188.5                -188.9
COC(=O)COC(O)=NCC(=N)O  COC(=O)COC(=O)NCC(N)=O  -130.8                -132.7
COC(O)=COC(=O)NCC(=N)O  COC(=O)COC(=O)NCC(N)=O  -166.3                -168.2
OC=C1CCCOCC1            O=CC1CCCOCC1            -25.9                 -26.3
ON=C=C1C=NNS1           ON=Cc1cnns1             -177.3                -171.3
O=NC=C1C=NNS1           ON=Cc1cnns1             -124.3                -122.6
O=NCc1cnns1             ON=Cc1cnns1             -84.3                 -79.9